## Isomers, computed (isolated molecules, 298.15 K, ±0.3 kcal/mol)

### C15H22N4O3S2

isomer	enthalpy above the lowest of these (kcal/mol)
CS(=O)(=O)c1nc(C(N)=O)ncc1CN1CCC[C@H]2CSCC[C@@H]21	0.0
CS(=O)(=O)c1nc(C(N)=O)ncc1CN1CCC[C@H]2CSCC[C@H]21	3.8

### C7H11NO2

isomer	enthalpy above the lowest of these (kcal/mol)
CC(C)OC(=O)CCC#N	0.0
C=CC[C@H](C=O)NC(C)=O	15.6
CC(=O)NC/C=C\CC=O	17.2
C=C(C)[C@](O)(C#N)CCO	29.9
C=CCOC(=O)[C@H](N)C=C	34.0
C=CC[C@H]1CN1C(=O)OC	41.5
C#C[C@H]1CN(CO)CCO1	68.4
O=N[C@H](C[C@H]1CO1)C1CC1	107.8

### C15H16O2

isomer	enthalpy above the lowest of these (kcal/mol)
C#CC[C@H]1CC[C@H](c2ccc(OC)cc2)C1=O	0.0
C#CC[C@H]1CC[C@@H](c2ccc(OC)cc2)C1=O	0.2